Relaxed molecules, calculated positions (Å). Atoms in the order of the SMILES, hydrogens last

atom x y z
N1 2.458 -2.164 -2.117
C2 2.028 -1.649 -1.176
C3 1.419 -1.003 -0.014
C4 0.058 -0.372 -0.360
N5 -0.810 -1.407 -0.896
C6 0.279 0.739 -1.319
N7 0.425 1.608 -2.069
C8 -0.564 0.168 0.911
C9 -1.587 1.265 0.866
C10 -0.221 1.529 1.440
H11 1.250 -1.754 0.756
H12 2.093 -0.241 0.373
H13 -1.734 -1.030 -1.061
H14 -0.455 -1.762 -1.777
H15 -0.730 -0.618 1.635
H16 -2.423 1.195 1.542
H17 -1.803 1.714 -0.094
H18 0.441 2.147 0.851
H19 -0.125 1.637 2.508

Bonds of each atom but hydrogen, with their lengths:
N1: C2 1.156
C2: N1 1.156, C3 1.462
C3: C2 1.462, C4 1.540, H11 1.089, H12 1.088
C4: C3 1.540, N5 1.453, C6 1.484, C8 1.515
N5: C4 1.453, H13 1.011, H14 1.014
C6: C4 1.484, N7 1.157
N7: C6 1.157
C8: C4 1.515, C9 1.501, C10 1.500, H15 1.081
C9: C8 1.501, C10 1.505, H16 1.077, H17 1.082
C10: C8 1.500, C9 1.505, H18 1.080, H19 1.078

Triple bonds: N1#C2, C6#N7

SMILES: N#CC[C@](N)(C#N)C1CC1

---

atom x y z
C1 0.018 1.121 -2.584
S2 1.112 0.609 -1.255
C3 -0.064 -0.210 -0.238
O4 -1.239 -0.296 -0.510
C5 0.525 -0.826 1.013
C6 -0.344 -0.522 2.206
F7 0.116 -1.205 3.286
F8 -0.262 0.801 2.504
H9 0.647 1.567 -3.351
H10 -0.508 0.259 -2.982
H11 -0.697 1.850 -2.216
H12 0.552 -1.906 0.871
H13 1.536 -0.470 1.206
H14 -1.391 -0.772 2.054

Bonds of each atom but hydrogen, with their lengths:
C1: S2 1.796, H9 1.088, H10 1.085, H11 1.085
S2: C1 1.796, C3 1.757
C3: S2 1.757, O4 1.209, C5 1.514
O4: C3 1.209
C5: C3 1.514, C6 1.507, H12 1.090, H13 1.089
C6: C5 1.507, F7 1.358, F8 1.359, H14 1.087
F7: C6 1.358
F8: C6 1.359

Double bond: C3=O4

SMILES: CSC(=O)CC(F)F

---

atom x y z
C1 -3.022 -0.786 4.099
C2 -2.305 -0.957 2.796
O3 -2.485 -0.318 1.797
O4 -1.399 -1.972 2.880
C5 -0.511 -2.154 1.807
O6 -0.396 -3.250 1.349
C7 0.261 -0.958 1.439
C8 1.064 -0.999 0.376
C9 1.856 0.167 -0.118
O10 1.773 1.206 0.844
C11 1.341 0.612 -1.470
C12 2.168 0.595 -2.587
C13 1.697 1.018 -3.827
C14 0.388 1.464 -3.931
Cl15 -0.208 1.999 -5.464
C16 -0.456 1.489 -2.825
C17 0.024 1.056 -1.599
H18 -3.854 -0.105 3.968
H19 -3.366 -1.750 4.463
H20 -2.325 -0.384 4.833
H21 0.156 -0.060 2.027
H22 1.130 -1.910 -0.207
H23 2.898 -0.155 -0.238
H24 2.139 2.000 0.448
H25 3.190 0.249 -2.495
H26 2.333 1.005 -4.699
H27 -1.472 1.838 -2.933
H28 -0.626 1.057 -0.733

Bonds of each atom but hydrogen, with their lengths:
C1: C2 1.497, H18 1.083, H19 1.086, H20 1.089
C2: C1 1.497, O3 1.199, O4 1.363
O3: C2 1.199
O4: C2 1.363, C5 1.405
C5: O4 1.405, O6 1.193, C7 1.470
O6: C5 1.193
C7: C5 1.470, C8 1.333, H21 1.079
C8: C7 1.333, C9 1.494, H22 1.084
C9: C8 1.494, O10 1.418, C11 1.514, H23 1.097
O10: C9 1.418, H24 0.960
C11: C9 1.514, C12 1.390, C17 1.396
C12: C11 1.390, C13 1.392, H25 1.083
C13: C12 1.392, C14 1.387, H26 1.079
C14: C13 1.387, Cl15 1.730, C16 1.391
Cl15: C14 1.730
C16: C14 1.391, C17 1.386, H27 1.080
C17: C11 1.396, C16 1.386, H28 1.083

Double bonds: C2=O3, C5=O6, C7=C8
Aromatic bonds: C11:C12, C11:C17, C12:C13, C13:C14, C14:C16, C16:C17

SMILES: CC(=O)OC(=O)/C=C/[C@H](O)c1ccc(Cl)cc1

---

atom x y z
C1 3.221 -0.138 -1.492
C2 2.420 -1.024 -1.339
C3 1.425 -2.074 -1.130
C4 0.263 -1.604 -0.245
C5 -0.517 -0.494 -0.892
N6 -0.609 0.727 -0.573
C7 0.142 1.213 0.566
C8 -0.559 1.067 1.892
C9 -1.728 0.443 2.036
C10 0.173 1.686 3.046
O11 -1.186 -0.975 -1.964
C12 -1.925 -0.011 -2.709
H13 3.933 0.638 -1.635
H14 1.035 -2.400 -2.092
H15 1.907 -2.936 -0.664
H16 0.628 -1.289 0.729
H17 -0.420 -2.441 -0.091
H18 0.330 2.278 0.403
H19 1.132 0.747 0.641
H20 -2.193 0.362 3.009
H21 -2.248 0.019 1.190
H22 1.167 1.248 3.154
H23 0.312 2.756 2.885
H24 -0.370 1.544 3.978
H25 -2.694 0.446 -2.089
H26 -2.370 -0.560 -3.533
H27 -1.266 0.772 -3.077

Bonds of each atom but hydrogen, with their lengths:
C1: C2 1.204, H13 1.063
C2: C1 1.204, C3 1.462
C3: C2 1.462, C4 1.534, H14 1.088, H15 1.092
C4: C3 1.534, C5 1.503, H16 1.087, H17 1.091
C5: C4 1.503, N6 1.265, O11 1.352
N6: C5 1.265, C7 1.448
C7: N6 1.448, C8 1.507, H18 1.094, H19 1.097
C8: C7 1.507, C9 1.333, C10 1.500
C9: C8 1.333, H20 1.081, H21 1.080
C10: C8 1.500, H22 1.092, H23 1.091, H24 1.088
O11: C5 1.352, C12 1.425
C12: O11 1.425, H25 1.088, H26 1.086, H27 1.088

Double bonds: C5=N6, C8=C9
Triple bond: C1#C2

SMILES: C#CCC/C(=N\CC(=C)C)OC

---

atom x y z
C1 0.211 -1.938 -0.120
C2 -0.126 -0.509 -0.438
N3 -0.666 -0.099 -1.517
C4 0.217 0.493 0.632
C5 -0.151 1.908 0.251
Cl6 0.296 3.029 1.573
H7 1.280 -2.041 0.068
H8 -0.306 -2.256 0.785
H9 -0.068 -2.600 -0.938
H10 -0.841 -0.881 -2.147
H11 1.286 0.431 0.847
H12 -0.291 0.213 1.558
H13 0.375 2.234 -0.639
H14 -1.216 2.016 0.085

Bonds of each atom but hydrogen, with their lengths:
C1: C2 1.502, H7 1.090, H8 1.090, H9 1.089
C2: C1 1.502, N3 1.274, C4 1.506
N3: C2 1.274, H10 1.019
C4: C2 1.506, C5 1.511, H11 1.092, H12 1.093
C5: C4 1.511, Cl6 1.790, H13 1.084, H14 1.083
Cl6: C5 1.790

Double bond: C2=N3

SMILES: CC(=N)CCCl

---

atom x y z
C1 -3.168 0.360 -1.060
S2 -2.364 1.039 0.398
C3 -0.773 0.353 0.199
C4 0.332 0.575 1.056
C5 1.351 -0.165 0.503
C6 2.743 -0.380 0.960
Cl7 3.931 0.004 -0.330
N8 0.836 -0.770 -0.590
N9 -0.459 -0.454 -0.809
H10 -3.172 -0.725 -1.021
H11 -2.662 0.692 -1.961
H12 -4.188 0.738 -1.043
H13 0.371 1.180 1.944
H14 2.926 -1.414 1.235
H15 2.962 0.263 1.805
H16 1.334 -1.297 -1.284

Bonds of each atom but hydrogen, with their lengths:
C1: S2 1.798, H10 1.086, H11 1.085, H12 1.088
S2: C1 1.798, C3 1.744
C3: S2 1.744, C4 1.416, N9 1.329
C4: C3 1.416, C5 1.375, H13 1.075
C5: C4 1.375, C6 1.481, N8 1.351
C6: C5 1.481, Cl7 1.795, H14 1.085, H15 1.084
Cl7: C6 1.795
N8: C5 1.351, N9 1.351, H16 1.004
N9: C3 1.329, N8 1.351

Aromatic bonds: C3:C4, C3:N9, C4:C5, C5:N8, N8:N9

SMILES: CSc1cc(CCl)[nH]n1